**Tautomeric equilibria (computed, gas phase, 298.15 K, from a machine-learned potential, ±0.4 kcal/mol)**

tautomer A: tautomer B | ΔH (A to B) (kcal/mol) | ΔG (A to B) (kcal/mol)
NC(=O)C1N=CN=N1: NC(=O)c1ncn[nH]1 | -35.3 | -35.0
N=C(O)C1N=CN=N1: NC(=O)c1ncn[nH]1 | -47.7 | -47.6
NC(=O)c1nc[nH]n1: NC(=O)c1ncn[nH]1 | -4.5 | -4.2
NC(O)=C1N=CN=N1: NC(=O)c1ncn[nH]1 | -24.1 | -24.4
OC(O)=CC=CC1CC1: O=C(O)CC=CC1CC1 | -20.6 | -20.4
CSC=C(O)OCBr: CSCC(=O)OCBr | -24.4 | -24.2
O=NC=C1C=NON1: ON=Cc1cnon1 | -37.8 | -37.9
O=NCc1cnon1: ON=Cc1cnon1 | -18.4 | -17.6
ON=C=C1C=NON1: ON=Cc1cnon1 | -51.0 | -49.9